Conformers (calculated, isolated molecules, atoms numbered as in the SMILES, hydrogens last, ±0.1 kcal/mol)

CC(=O)CC[C@H](C)c1ccccc1:

| conformer | shape | ΔE (kcal/mol) |
| --- | --- | --- |
| 1 | C1-C2-C4-C5 -166°; C2-C4-C5-C6 65°; C4-C5-C6-C7 178°; C5-C6-C8-C9 64° | 0.00 |
| 2 | C1-C2-C4-C5 137°; C2-C4-C5-C6 -91°; C4-C5-C6-C7 176°; C5-C6-C8-C9 59° | 0.51 |
| 3 | C1-C2-C4-C5 179°; C2-C4-C5-C6 179°; C4-C5-C6-C7 -177°; C5-C6-C8-C9 -121° | 0.74 |
| 4 | C1-C2-C4-C5 87°; C2-C4-C5-C6 68°; C4-C5-C6-C7 -172°; C5-C6-C8-C9 -109° | 1.51 |
| 5 | C1-C2-C4-C5 170°; C2-C4-C5-C6 -67°; C4-C5-C6-C7 -62°; C5-C6-C8-C9 75° | 1.88 |

CCc1ccc(C(=O)O)[nH]1:

| conformer | shape | ΔE (kcal/mol) |
| --- | --- | --- |
| 1 | C1-C2-C3-C4 -112°; C5-C6-C7-O8 -180°; C6-C7-O9-H18 180° | 0.00 |
| 2 | C1-C2-C3-C4 -112°; C5-C6-C7-O8 0°; C6-C7-O9-H18 180° | 1.35 |
| 3 | C1-C2-C3-C4 -112°; C5-C6-C7-O8 -179°; C6-C7-O9-H18 0° | 4.12 |

NCC/C=C/C(=O)CC1CC1:

| conformer | shape | ΔE (kcal/mol) |
| --- | --- | --- |
| 1 | H12-N1-C2-C3 -179°; N1-C2-C3-C4 -66°; C2-C3-C4-C5 115°; C4-C5-C6-O7 4°; C5-C6-C8-C9 174° | 0.00 |
| 2 | H12-N1-C2-C3 179°; N1-C2-C3-C4 -67°; C2-C3-C4-C5 112°; C4-C5-C6-O7 -177°; C5-C6-C8-C9 76° | 0.10 |
| 3 | H12-N1-C2-C3 -61°; N1-C2-C3-C4 67°; C2-C3-C4-C5 -114°; C4-C5-C6-O7 178°; C5-C6-C8-C9 -177° | 0.21 |
| 4 | H12-N1-C2-C3 -63°; N1-C2-C3-C4 -65°; C2-C3-C4-C5 112°; C4-C5-C6-O7 179°; C5-C6-C8-C9 -78° | 0.22 |
| 5 | H12-N1-C2-C3 177°; N1-C2-C3-C4 -176°; C2-C3-C4-C5 -115°; C4-C5-C6-O7 -178°; C5-C6-C8-C9 176° | 0.67 |

NCC/C=C\C(=O)CC1CC1:

| conformer | shape | ΔE (kcal/mol) |
| --- | --- | --- |
| 1 | H12-N1-C2-C3 -50°; N1-C2-C3-C4 -64°; C2-C3-C4-C5 102°; C4-C5-C6-O7 -20°; C5-C6-C8-C9 -77° | 0.00 |
| 2 | H12-N1-C2-C3 177°; N1-C2-C3-C4 178°; C2-C3-C4-C5 -87°; C4-C5-C6-O7 15°; C5-C6-C8-C9 174° | 0.09 |
| 3 | H12-N1-C2-C3 -66°; N1-C2-C3-C4 -63°; C2-C3-C4-C5 -162°; C4-C5-C6-O7 -9°; C5-C6-C8-C9 174° | 0.25 |
| 4 | H12-N1-C2-C3 54°; N1-C2-C3-C4 61°; C2-C3-C4-C5 -96°; C4-C5-C6-O7 -3°; C5-C6-C8-C9 -171° | 0.25 |
| 5 | H12-N1-C2-C3 -171°; N1-C2-C3-C4 -59°; C2-C3-C4-C5 -87°; C4-C5-C6-O7 12°; C5-C6-C8-C9 -175° | 0.58 |

O=C(COC(F)(F)F)OO:

| conformer | shape | ΔE (kcal/mol) |
| --- | --- | --- |
| 1 | O1-C2-C3-O4 -16°; C2-C3-O4-C5 -90°; C3-O4-C5-F6 54°; O1-C2-O9-O10 -2°; C2-O9-O10-H13 3°; hydrogen bond O10-H···O1 1.87 Å | 0.00 |
| 2 | O1-C2-C3-O4 -168°; C2-C3-O4-C5 92°; C3-O4-C5-F6 -172°; O1-C2-O9-O10 1°; C2-O9-O10-H13 -1°; hydrogen bond O10-H···O1 1.86 Å | 0.08 |
| 3 | O1-C2-C3-O4 -175°; C2-C3-O4-C5 -172°; C3-O4-C5-F6 61°; O1-C2-O9-O10 0°; C2-O9-O10-H13 0°; hydrogen bond O10-H···O1 1.85 Å | 0.38 |
| 4 | O1-C2-C3-O4 2°; C2-C3-O4-C5 -180°; C3-O4-C5-F6 -179°; O1-C2-O9-O10 0°; C2-O9-O10-H13 0°; hydrogen bond O10-H···O1 1.87 Å | 0.41 |

C/C=C\C=N:

| conformer | shape | ΔE (kcal/mol) |
| --- | --- | --- |
| 1 | C2-C3-C4-N5 -179° | 0.00 |
| 2 | C2-C3-C4-N5 21° | 2.26 |
| 3 | C2-C3-C4-N5 -42° | 2.97 |